## Enthalpies of homolysis, calculated (isolated molecules, 298.15 K, some bonds left out, ±0.5 kcal/mol)

### CC(=O)OOC(=O)CCl

bond	radicals formed	enthalpy of homolysis (kcal/mol)
C-H	[CH2]C(=O)OOC(=O)CCl + [H] (hydrogen atom)	99.4
C-H	CC(=O)OOC(=O)[CH]Cl + [H] (hydrogen atom)	92.0
C-O	C[C]=O (acetyl radical) + [O]OC(=O)CCl	86.0
C-O	CC(=O)O[O] + O=[C]CCl	82.7
C-Cl	[CH2]C(=O)OOC(C)=O + [Cl] (chlorine atom)	75.7
O-O	CC([O])=O + [O]C(=O)CCl	34.6

### CC(=O)OOC(=O)CO

bond	radicals formed	enthalpy of homolysis (kcal/mol)
O-H	CC(=O)OOC(=O)C[O] + [H] (hydrogen atom)	109.4
C-H	[CH2]C(=O)OOC(=O)CO + [H] (hydrogen atom)	99.4
C-O	[CH2]C(=O)OOC(C)=O + [OH] (hydroxyl radical)	90.0
C-O	C[C]=O (acetyl radical) + [O]OC(=O)CO	86.2
C-O	CC(=O)O[O] + O=[C]CO	85.5
C-H	CC(=O)OOC(=O)[CH]O + [H] (hydrogen atom)	85.1
O-O	CC([O])=O + [O]C(=O)CO	36.7

### CC(=O)OOC(=O)CS

bond	radicals formed	enthalpy of homolysis (kcal/mol)
C-H	[CH2]C(=O)OOC(=O)CS + [H] (hydrogen atom)	99.4
S-H	CC(=O)OOC(=O)C[S] + [H] (hydrogen atom)	88.3
C-O	C[C]=O (acetyl radical) + [O]OC(=O)CS	86.6
C-H	CC(=O)OOC(=O)[CH]S + [H] (hydrogen atom)	84.7
C-O	CC(=O)O[O] + O=[C]CS	84.3
C-S	[CH2]C(=O)OOC(C)=O + [SH] (sulfanyl radical)	69.4
O-O	CC([O])=O + [O]C(=O)CS	34.9

### CC(=O)OOC(=O)C[N+](=O)[O-]

bond	radicals formed	enthalpy of homolysis (kcal/mol)
C-H	CC(=O)OOC(=O)[CH][N+](=O)[O-] + [H] (hydrogen atom)	99.9
C-H	[CH2]C(=O)OOC(=O)C[N+](=O)[O-] + [H] (hydrogen atom)	99.4
C-O	C[C]=O (acetyl radical) + [O]OC(=O)C[N+](=O)[O-]	86.6
C-O	CC(=O)O[O] + O=[C]C[N+](=O)[O-]	83.6
C-N	[CH2]C(=O)OOC(C)=O + O=[N+][O-]	50.2
O-O	CC([O])=O + [O]C(=O)C[N+](=O)[O-]	36.5

### CC(=O)OOC(=O)C[SiH3]

bond	radicals formed	enthalpy of homolysis (kcal/mol)
C-H	[CH2]C(=O)OOC(=O)C[SiH3] + [H] (hydrogen atom)	99.3
C-H	CC(=O)OOC(=O)[CH][SiH3] + [H] (hydrogen atom)	97.3
Si-H	CC(=O)OOC(=O)C[SiH2] + [H] (hydrogen atom)	92.8
C-O	C[C]=O (acetyl radical) + [O]OC(=O)C[SiH3]	86.2
C-O	CC(=O)O[O] + O=[C]C[SiH3]	85.7
C-Si	[CH2]C(=O)OOC(C)=O + [SiH3]	85.2
O-O	CC([O])=O + [O]C(=O)C[SiH3]	35.4

### CC(=O)OOC(=O)C[Si](C)(C)C

bond	radicals formed	enthalpy of homolysis (kcal/mol)
C-H	[CH2][Si](C)(C)CC(=O)OOC(C)=O + [H] (hydrogen atom)	101.4
C-H	[CH2]C(=O)OOC(=O)C[Si](C)(C)C + [H] (hydrogen atom)	99.3
C-H	CC(=O)OOC(=O)[CH][Si](C)(C)C + [H] (hydrogen atom)	98.4
C-Si	[CH2]C(=O)OOC(C)=O + C[Si](C)C	93.1
C-Si	CC(=O)OOC(=O)C[Si](C)C + [CH3] (methyl radical)	92.9
C-O	CC(=O)O[O] + C[Si](C)(C)C[C]=O	87.1
C-O	C[C]=O (acetyl radical) + C[Si](C)(C)CC(=O)O[O]	86.7
O-O	CC([O])=O + C[Si](C)(C)CC([O])=O	35.8